## Effects of one substituent (calculated, isolated molecules, 298.15 K, ±0.02 eV)

### Bond dissociation enthalpy

substituent,molecule,product,bond dissociation enthalpy (eV)
acetyl,CC(=O)CNC(=O)NCC=O,CC(=O)[CH]NC(=O)NCC=O + [H],3.474
carboxy,O=CCNC(=O)NCC(=O)O,O=CCNC(=O)N[CH]C(=O)O + [H],3.593
methoxycarbonyl,COC(=O)CNC(=O)NCC=O,COC(=O)[CH]NC(=O)NCC=O + [H],3.600
carbamoyl,NC(=O)CNC(=O)NCC=O,NC(=O)[CH]NC(=O)NCC=O + [H],3.659
methylthio,CSCNC(=O)NCC=O,CS[CH]NC(=O)NCC=O + [H],3.938
amino,NCNC(=O)NCC=O,N[CH]NC(=O)NCC=O + [H],3.961
dimethylamino,CN(C)CNC(=O)NCC=O,CN(C)[CH]NC(=O)NCC=O + [H],3.999
ethyl,CCCNC(=O)NCC=O,CC[CH]NC(=O)NCC=O + [H],4.060
H,CNC(=O)NCC=O,[CH2]NC(=O)NCC=O + [H],4.070
hydroxymethyl,O=CCNC(=O)NCCO,O=CCNC(=O)N[CH]CO + [H],4.098
hydroxy,O=CCNC(=O)NCO,O=CCNC(=O)N[CH]O + [H],4.117
acetoxy,CC(=O)OCNC(=O)NCC=O,CC(=O)O[CH]NC(=O)NCC=O + [H],4.330

substituent,molecule,product,bond dissociation enthalpy (eV)
2-thienyl,COC(=O)C(c1ccccc1)c1cccs1,COC(=O)[CH]c1cccs1 + [c]1ccccc1,3.519
amino,COC(=O)C(N)c1ccccc1,COC(=O)[CH]N + [c]1ccccc1,3.583
4-fluorophenyl,COC(=O)C(c1ccccc1)c1ccc(F)cc1,COC(=O)[CH]c1ccc(F)cc1 + [c]1ccccc1,3.668
phenyl,COC(=O)C(c1ccccc1)c1ccccc1,COC(=O)[CH]c1ccccc1 + [c]1ccccc1,3.669
acetamido,COC(=O)C(NC(C)=O)c1ccccc1,COC(=O)[CH]NC(C)=O + [c]1ccccc1,3.736
hydroxy,COC(=O)C(O)c1ccccc1,COC(=O)[CH]O + [c]1ccccc1,3.799
methyl,COC(=O)C(C)c1ccccc1,C[CH]C(=O)OC + [c]1ccccc1,4.113
trifluoromethoxy,COC(=O)C(OC(F)(F)F)c1ccccc1,COC(=O)[CH]OC(F)(F)F + [c]1ccccc1,4.149
cyanomethyl,COC(=O)C(CC#N)c1ccccc1,COC(=O)[CH]CC#N + [c]1ccccc1,4.228
H,COC(=O)Cc1ccccc1,[CH2]C(=O)OC + [c]1ccccc1,4.257

### Deprotonation enthalpy

substituent,molecule,product,deprotonation enthalpy (eV)
4-cyanophenyl,N#Cc1ccc(C(N)(O)CC(N)=O)cc1,N#Cc1ccc(C(N)(O)[CH-]C(N)=O)cc1,15.283
acetoxy,CC(=O)OC(N)(O)CC(N)=O,CC(=O)OC(N)(O)[CH-]C(N)=O,15.378
4-fluorophenyl,NC(=O)CC(N)(O)c1ccc(F)cc1,NC(=O)[CH-]C(N)(O)c1ccc(F)cc1,15.539
4-methylphenyl,Cc1ccc(C(N)(O)CC(N)=O)cc1,Cc1ccc(C(N)(O)[CH-]C(N)=O)cc1,15.664
4-methoxyphenyl,COc1ccc(C(N)(O)CC(N)=O)cc1,COc1ccc(C(N)(O)[CH-]C(N)=O)cc1,15.669
H,NC(=O)CC(N)O,NC(=O)[CH-]C(N)O,15.803